## Bond lengths and angles (computed, gas phase, atoms numbered as in the SMILES, hydrogens last)

### CN(CCC(=O)O)C(=O)C[SiH3]

bond: length (Å)
- C1-N2: 1.451
- N2-C3: 1.450
- C3-C4: 1.538
- C4-C5: 1.502
- C5=O6: 1.206
- C5-O7: 1.342
- N2-C8: 1.366
- C8=O9: 1.227
- C8-C10: 1.508
- C10-Si11: 1.880

angle: value (degrees)
- C1-N2-C3: 116.8
- C1-N2-C8: 122.1
- C3-N2-C8: 117.4
- N2-C3-C4: 112.7
- C3-C4-C5: 110.3
- C4-C5-O6: 124.2
- C4-C5-O7: 112.7
- O6-C5-O7: 123.1
- N2-C8-O9: 121.6
- N2-C8-C10: 118.2
- O9-C8-C10: 120.2
- C8-C10-Si11: 108.9

### CN(CCCO)C(=O)CC(=O)O

bond: length (Å)
- C1-N2: 1.457
- N2-C3: 1.460
- C3-C4: 1.525
- C4-C5: 1.516
- C5-O6: 1.415
- N2-C7: 1.344
- C7=O8: 1.238
- C7-C9: 1.514
- C9-C10: 1.524
- C10=O11: 1.207
- C10-O12: 1.324

angle: value (degrees)
- C1-N2-C3: 116.8
- C1-N2-C7: 116.8
- C3-N2-C7: 125.7
- N2-C3-C4: 113.2
- C3-C4-C5: 112.9
- C4-C5-O6: 108.5
- N2-C7-O8: 121.7
- N2-C7-C9: 120.4
- O8-C7-C9: 117.9
- C7-C9-C10: 110.7
- C9-C10-O11: 122.0
- C9-C10-O12: 115.8
- O11-C10-O12: 122.2

### CN(CCCO)C(=O)Cc1ccc(Cl)cc1

bond: length (Å)
- C1-N2: 1.452
- N2-C3: 1.457
- C3-C4: 1.528
- C4-C5: 1.519
- C5-O6: 1.426
- N2-C7: 1.358
- C7=O8: 1.226
- C7-C9: 1.522
- C9-C10: 1.509
- C10:C11: 1.391
- C11:C12: 1.392
- C12:C13: 1.386
- C13-Cl14: 1.732
- C13:C15: 1.391
- C15:C16: 1.389
- C16:C10: 1.397

angle: value (degrees)
- C1-N2-C3: 116.2
- C1-N2-C7: 123.6
- C3-N2-C7: 117.9
- N2-C3-C4: 114.3
- C3-C4-C5: 114.2
- C4-C5-O6: 107.9
- N2-C7-O8: 122.7
- N2-C7-C9: 118.5
- O8-C7-C9: 118.8
- C7-C9-C10: 109.3
- C9-C10-C11: 121.5
- C9-C10-C16: 119.7
- C11-C10-C16: 118.7
- C10-C11-C12: 121.1

### CN(CCCO)C(=O)Cc1ccc(N)cc1

bond: length (Å)
- C1-N2: 1.451
- N2-C3: 1.458
- C3-C4: 1.525
- C4-C5: 1.522
- C5-O6: 1.409
- N2-C7: 1.359
- C7=O8: 1.226
- C7-C9: 1.524
- C9-C10: 1.500
- C10:C11: 1.394
- C11:C12: 1.385
- C12:C13: 1.397
- C13-N14: 1.399
- C13:C15: 1.393
- C15:C16: 1.390
- C16:C10: 1.390

angle: value (degrees)
- C1-N2-C3: 117.1
- C1-N2-C7: 122.8
- C3-N2-C7: 118.9
- N2-C3-C4: 113.2
- C3-C4-C5: 113.1
- C4-C5-O6: 112.7
- N2-C7-O8: 122.1
- N2-C7-C9: 116.3
- O8-C7-C9: 121.6
- C7-C9-C10: 113.4
- C9-C10-C11: 121.0
- C9-C10-C16: 120.9
- C11-C10-C16: 118.0
- C10-C11-C12: 121.1